# Computed bond dissociation enthalpies of FC(F)(F)CN=CCCc1ccccc1 (isolated molecules, 298.15 K, machine-learned potential, ±0.6 kcal/mol)

| bond | radicals formed | bond dissociation enthalpy (kcal/mol) |
| --- | --- | --- |
| C-C | [CH2]C=NCC(F)(F)F + benzyl radical ([CH2]c1ccccc1) | 67.2 |
| C-N | [CH2]C(F)(F)F + [N]=CCCc1ccccc1 | 76.5 |
| C-H | FC(F)(F)CN=C[CH]Cc1ccccc1 + hydrogen atom ([H]) | 87.4 |
| C-H | FC(F)(F)CN=CC[CH]c1ccccc1 + hydrogen atom ([H]) | 87.9 |
| C-C | F[C](F)F + [CH2]N=CCCc1ccccc1 | 88.2 |
| C-H | FC(F)(F)[CH]N=CCCc1ccccc1 + hydrogen atom ([H]) | 90.8 |
| C-C | [CH]=NCC(F)(F)F + [CH2]Cc1ccccc1 | 92.4 |
| C-H | FC(F)(F)CN=[C]CCc1ccccc1 + hydrogen atom ([H]) | 97.2 |
| C-C | [CH2]CC=NCC(F)(F)F + phenyl radical ([c]1ccccc1) | 103.0 |
| C-H | FC(F)(F)CN=CCCc1[c]cccc1 + hydrogen atom ([H]) | 112.4 |
| C-H | FC(F)(F)CN=CCCc1c[c]ccc1 + hydrogen atom ([H]) | 112.4 |
| C-H | FC(F)(F)CN=CCCc1cc[c]cc1 + hydrogen atom ([H]) | 112.9 |
| C-F | fluorine atom ([F]) + F[C](F)CN=CCCc1ccccc1 | 127.5 |